**Enthalpies of isomers (computed, gas phase, 298.15 K, ±0.9 kJ/mol)**

C11H15NOS:

isomer: relative enthalpy (kJ/mol)
- C/N=C(/CCc1ccccc1)[S@@](C)=O: 2.8
- C/N=C(\CCc1ccccc1)[S@@](C)=O: 0.0

C5H7NO3:

- O=[N+]([O-])[C@@H]1O[C@H]1C1CC1: 0.0
- O=[N+]([O-])[C@@H]1O[C@@H]1C1CC1: 5.1